# Conformers, computed (isolated molecules, atoms numbered as in the SMILES, hydrogens last, from a machine-learned potential, ±0.1 kcal/mol)

## C1C[C@H]2OCC[C@@H]2CN1

conformer: shape, ΔE (kcal/mol)
- 1: O4 on C3 equatorial; C6 on C7 equatorial, 0.00
- 2: differs in other angles, 5.66

## C1C[C@H]2OCC[C@H]2N1

- 1: differs in other angles, 0.00
- 2: differs in other angles, 1.31
- 3: differs in other angles, 1.37
- 4: differs in other angles, 2.07